## Calculated enthalpies of homolysis (gas phase, 298.15 K, ±0.4 kcal/mol)

### CCC(Br)CCN(C)C

| bond | radicals formed | enthalpy of homolysis (kcal/mol) |
| --- | --- | --- |
| C-C | [CH3] + [CH2]C(Br)CCN(C)C | 87.8 |
| C-C | [CH2]C + CN(C)CC[CH]Br | 89.4 |
| C-Br | CC[CH]CCN(C)C + [Br] | 72.7 |
| C-C | CC[CH]Br + [CH2]CN(C)C | 89.9 |
| C-C | [CH2]C(Br)CC + [CH2]N(C)C | 79.9 |
| C-N | [CH2]CC(Br)CC + C[N]C | 80.2 |
| C-N | CCC(Br)CC[N]C + [CH3] | 77.6 |
| C-H | [CH2]CC(Br)CCN(C)C + [H] | 101.7 |
| C-H | C[CH]C(Br)CCN(C)C + [H] | 95.7 |
| C-H | CC[C](Br)CCN(C)C + [H] | 97.7 |
| C-H | CCC(Br)[CH]CN(C)C + [H] | 96.1 |
| C-H | CCC(Br)C[CH]N(C)C + [H] | 91.9 |
| C-H | [CH2]N(C)CCC(Br)CC + [H] | 92.3 |

### CCC(Br)CCl

| bond | radicals formed | enthalpy of homolysis (kcal/mol) |
| --- | --- | --- |
| C-C | [CH3] + [CH2]C(Br)CCl | 88.5 |
| C-C | [CH2]C + ClC[CH]Br | 89.2 |
| C-Br | CC[CH]CCl + [Br] | 69.9 |
| C-C | CC[CH]Br + [CH2]Cl | 88.0 |
| C-Cl | [CH2]C(Br)CC + [Cl] | 82.4 |
| C-H | [CH2]CC(Br)CCl + [H] | 101.9 |
| C-H | C[CH]C(Br)CCl + [H] | 96.5 |
| C-H | CC[C](Br)CCl + [H] | 96.9 |
| C-H | CCC(Br)[CH]Cl + [H] | 96.2 |

### CCC(Br)CN

| bond | radicals formed | enthalpy of homolysis (kcal/mol) |
| --- | --- | --- |
| C-C | [CH3] + [CH2]C(Br)CN | 87.9 |
| C-C | [CH2]C + NC[CH]Br | 89.5 |
| C-Br | CC[CH]CN + [Br] | 73.1 |
| C-C | CC[CH]Br + [CH2]N | 83.1 |
| C-N | [CH2]C(Br)CC + [NH2] | 84.6 |
| C-H | [CH2]CC(Br)CN + [H] | 102.2 |
| C-H | C[CH]C(Br)CN + [H] | 95.7 |
| C-H | CC[C](Br)CN + [H] | 98.1 |
| C-H | CCC(Br)[CH]N + [H] | 87.5 |
| N-H | CCC(Br)C[NH] + [H] | 100.4 |

### CCC(Br)COC

| bond | radicals formed | enthalpy of homolysis (kcal/mol) |
| --- | --- | --- |
| C-C | [CH3] + [CH2]C(Br)COC | 88.6 |
| C-C | [CH2]C + COC[CH]Br | 90.3 |
| C-Br | CC[CH]COC + [Br] | 72.5 |
| C-C | CC[CH]Br + [CH2]OC | 86.3 |
| C-O | [CH2]C(Br)CC + C[O] | 83.6 |
| C-O | CCC(Br)C[O] + [CH3] | 83.5 |
| C-H | [CH2]CC(Br)COC + [H] | 101.8 |
| C-H | C[CH]C(Br)COC + [H] | 96.3 |
| C-H | CC[C](Br)COC + [H] | 98.1 |
| C-H | CCC(Br)[CH]OC + [H] | 91.7 |
| C-H | [CH2]OCC(Br)CC + [H] | 96.7 |